Tautomeric equilibria (computed, isolated molecules, 298.15 K, ±1.2 to 3 kJ/mol)

tautomer A: tautomer B; ΔH (A to B) (kJ/mol); ΔG (A to B) (kJ/mol)
CC(=O)NC(C)C=O: CC(=O)NC(C)=CO; 17.9; 21.5
CC(=O)NC(C)C=O: CC(=CO)N=C(C)O; 73.2; 76.1
CC(=O)NC(C)C=O: C=C(O)NC(C)=CO; 135.0; 140.9
CC(=O)NC(C)C=O: C=C(O)NC(C)C=O; 106.6; 110.2
CSCNC(=O)C(C)CNC(C)=O: CSCNC(=O)C(C)CN=C(C)O; 60.0; 62.5
CSCNC(=O)C(C)CNC(C)=O: CSCN=C(O)C(C)CN=C(C)O; 114.5; 117.7
CSCNC(=O)C(C)CNC(C)=O: C=C(O)NCC(C)=C(O)NCSC; 220.9; 221.5
CSCNC(=O)C(C)CNC(C)=O: CSCNC(O)=C(C)CNC(C)=O; 100.7; 102.2
CC(=O)NC1C=CC=CC=C1: CC(O)=NC1C=CC=CC=C1; 46.8; 48.8
CC(=O)NC1C=CC=CC=C1: C=C(O)NC1C=CC=CC=C1; 98.7; 102.5
CC(=O)OCN(C=O)CS: C=C(O)OCN(C=O)CS; 118.7; 117.4
CS(=O)C(CC=O)Cc1ccc(Cl)cc1: CS(=O)C(C=CO)Cc1ccc(Cl)cc1; 6.1; 9.9
CC1CCNC1[N+](=O)[O-]: CC1CCN=C1[NH+]([O-])O; 105.6; 104.3
CC1CCNC1[N+](=O)[O-]: CC1CCNC1=[N+]([O-])O; 42.5; 41.6
CC1CCNC1[N+](=O)[O-]: CC1=C([NH+]([O-])O)NCC1; 142.4; 139.0
CN(C)C1CCCC(C(N)=O)N1: CN(C)C1CCCC(=C(N)O)N1; 100.8; 101.1
CN(C)C1CCCC(C(N)=O)N1: CN(C)C1CCCC(C(=N)O)N1; 58.4; 60.9
C=C(C)C(C)=O: C=C(C)C(=C)O; 46.6; 49.5
C#CCc1ccc(OC(C)=O)cc1: C#CCc1ccc(OC(=C)O)cc1; 103.5; 105.4
COC(=O)C1CCN(N)CC1: COC(O)=C1CCN(N)CC1; 114.8; 111.3
O=[N+]([O-])C1CCNC1Cc1ccc2ncnnc2c1: [O-][N+](O)=C1CCNC1Cc1ccc2ncnnc2c1; 46.8; 47.1